Calculated effects of one substituent (isolated molecules, 298.15 K, ±0.5 kcal/mol):

Bond dissociation enthalpy:

substituent	molecule	product	bond dissociation enthalpy (kcal/mol)
H	CN(C)C(=O)CCC=O	[CH2]C(=O)N(C)C + [CH2]C=O	81.5
4-cyanophenyl	CN(C)C(=O)CCC(=O)c1ccc(C#N)cc1	[CH2]C(=O)N(C)C + [CH2]C(=O)c1ccc(C#N)cc1	83.6
methylsulfonyl	CN(C)C(=O)CCC(=O)S(C)(=O)=O	[CH2]C(=O)N(C)C + [CH2]C(=O)S(C)(=O)=O	83.6
methyl	CC(=O)CCC(=O)N(C)C	[CH2]C(C)=O + [CH2]C(=O)N(C)C	83.7
bromo	CN(C)C(=O)CCC(=O)Br	[CH2]C(=O)N(C)C + [CH2]C(=O)Br	84.2
hydroxy	CN(C)C(=O)CCC(=O)O	[CH2]C(=O)N(C)C + [CH2]C(=O)O	84.6
amino	CN(C)C(=O)CCC(N)=O	[CH2]C(=O)N(C)C + [CH2]C(N)=O	86.6

substituent	molecule	product	bond dissociation enthalpy (kcal/mol)
dimethylamino	CN(C)c1nc2ccc(CN)cc2[nH]1	CN(C)c1nc2ccc(CN)[c]c2[nH]1 + [H]	113.2
isopropyl	CC(C)c1nc2ccc(CN)cc2[nH]1	CC(C)c1nc2ccc(CN)[c]c2[nH]1 + [H]	113.3
phenyl	NCc1ccc2nc(-c3ccccc3)[nH]c2c1	NCc1[c]c2[nH]c(-c3ccccc3)nc2cc1 + [H]	113.5
methoxycarbonyl	COC(=O)c1nc2ccc(CN)cc2[nH]1	COC(=O)c1nc2ccc(CN)[c]c2[nH]1 + [H]	113.7
hydroxy	NCc1ccc2nc(O)[nH]c2c1	NCc1[c]c2[nH]c(O)nc2cc1 + [H]	113.7
ethynyl	C#Cc1nc2ccc(CN)cc2[nH]1	C#Cc1nc2ccc(CN)[c]c2[nH]1 + [H]	113.9
methylsulfonyl	CS(=O)(=O)c1nc2ccc(CN)cc2[nH]1	CS(=O)(=O)c1nc2ccc(CN)[c]c2[nH]1 + [H]	114.5
cyano	N#Cc1nc2ccc(CN)cc2[nH]1	N#Cc1nc2ccc(CN)[c]c2[nH]1 + [H]	114.5

Proton affinity:

substituent	molecule	product	proton affinity (kcal/mol)
fluoromethyl	FCCOCOCC(F)F	FCC[OH+]COCC(F)F	193.8
phenoxy	FC(F)COCOCOc1ccccc1	FC(F)COC[OH+]COc1ccccc1	194.3
mercapto	FC(F)COCOCS	FC(F)COC[OH+]CS	194.9
H	COCOCC(F)F	C[OH+]COCC(F)F	196.0
vinyl	C=CCOCOCC(F)F	C=CC[OH+]COCC(F)F	197.8
methoxymethyl	COCCOCOCC(F)F	COCC[OH+]COCC(F)F	205.2